# Enthalpies of homolysis (calculated, gas phase, 298.15 K, ±2 kJ/mol)

## N#Cc1ccc(P(=O)(O)O)o1

bond: radicals formed; enthalpy of homolysis (kJ/mol)
C-C: [C]#N + O=P(O)(O)c1cc[c]o1; 573.2
C-H: N#Cc1c[c]c(P(=O)(O)O)o1 + [H]; 509.7
C-H: N#Cc1[c]cc(P(=O)(O)O)o1 + [H]; 507.8
O-P: N#Cc1ccc([P](=O)O)o1 + [OH]; 507.0
O-H: N#Cc1ccc(P([O])(=O)O)o1 + [H]; 485.0
C-P: N#Cc1cc[c]o1 + O=[P](O)O; 450.8

## O=P(O)(O)OCC1CCC1

O-P: O=[P](O)OCC1CCC1 + [OH]; 517.1
O-H: [O]P(=O)(O)OCC1CCC1 + [H]; 483.0
O-P: O=[P](O)O + [O]CC1CCC1; 472.2
C-H: O=P(O)(O)OCC1[CH]CC1 + [H]; 420.4
C-H: O=P(O)(O)OCC1C[CH]C1 + [H]; 418.6
C-H: O=P(O)(O)OC[C]1CCC1 + [H]; 416.0
C-H: O=P(O)(O)O[CH]C1CCC1 + [H]; 410.6
C-O: [O]P(=O)(O)O + [CH2]C1CCC1; 389.3
C-C: [CH2]OP(=O)(O)O + [CH]1CCC1; 384.9

## CC(=O)NCC(=S)OC(F)(F)F

C-F: CC(=O)NCC(=S)O[C](F)F + [F]; 524.6
N-H: CC(=O)[N]CC(=S)OC(F)(F)F + [H]; 456.6
C-H: [CH2]C(=O)NCC(=S)OC(F)(F)F + [H]; 412.6
C-O: CC(=O)NC[C]=S + [O]C(F)(F)F; 403.2
C-N: C[C]=O + [NH]CC(=S)OC(F)(F)F; 402.3
C-C: [CH3] + O=[C]NCC(=S)OC(F)(F)F; 377.1
C-C: [CH2]NC(C)=O + FC(F)(F)O[C]=S; 344.2
C-N: CC([NH])=O + [CH2]C(=S)OC(F)(F)F; 342.5
C-H: CC(=O)N[CH]C(=S)OC(F)(F)F + [H]; 316.1
C-O: CC(=O)NCC([O])=S + F[C](F)F; 297.0

## C=CC=CC=Cc1ccco1

C-C: [CH]=CC=CC=C + [c]1ccco1; 538.9
C-C: [CH]=CC=C + [CH]=Cc1ccco1; 506.8
C-H: C=CC=CC=Cc1[c]cco1 + [H]; 502.0
C-H: C=CC=CC=Cc1c[c]co1 + [H]; 501.7
C-H: C=CC=CC=Cc1cc[c]o1 + [H]; 501.0
C-C: [CH]=C + [CH]=CC=Cc1ccco1; 496.3
C-H: [CH]=CC=CC=Cc1ccco1 + [H]; 468.1
C-H: C=CC=CC=[C]c1ccco1 + [H]; 446.9
C-H: C=C[C]=CC=Cc1ccco1 + [H]; 435.8
C-H: C=CC=C[C]=Cc1ccco1 + [H]; 416.5
C-H: C=CC=[C]C=Cc1ccco1 + [H]; 410.3
C-H: C=[C]C=CC=Cc1ccco1 + [H]; 394.8

## CC(=O)Oc1cc(CO)cc(CN)n1

C-H: CC(=O)Oc1[c]c(CO)cc(CN)n1 + [H]; 478.1
C-H: CC(=O)Oc1cc(CO)[c]c(CN)n1 + [H]; 475.4
O-H: CC(=O)Oc1cc(C[O])cc(CN)n1 + [H]; 440.4
N-H: CC(=O)Oc1cc(CO)cc(C[NH])n1 + [H]; 416.1
C-C: CC(=O)Oc1c[c]cc(CN)n1 + [CH2]O; 415.1
C-O: CC([O])=O + NCc1cc(CO)c[c]n1; 412.8
C-H: [CH2]C(=O)Oc1cc(CO)cc(CN)n1 + [H]; 412.7
C-C: CC(=O)Oc1cc(CO)c[c]n1 + [CH2]N; 391.6
C-C: [CH3] + NCc1cc(CO)cc(O[C]=O)n1; 387.1
C-H: CC(=O)Oc1cc([CH]O)cc(CN)n1 + [H]; 345.7
C-O: [CH2]c1cc(CN)nc(OC(C)=O)c1 + [OH]; 343.0
C-O: C[C]=O + NCc1cc(CO)cc([O])n1; 332.5
C-H: CC(=O)Oc1cc(CO)cc([CH]N)n1 + [H]; 321.1
C-N: [CH2]c1cc(CO)cc(OC(C)=O)n1 + [NH2]; 312.9

## C#CCCC(=O)CC(O)CC#N

C-H: [C]#CCCC(=O)CC(O)CC#N + [H]; 558.7
C-C: [C]#C + [CH2]CC(=O)CC(O)CC#N; 522.9
C-C: C#CCCC(=O)CC([CH2])O + [C]#N; 512.1
O-H: C#CCCC(=O)CC([O])CC#N + [H]; 453.6
C-O: C#CCCC(=O)C[CH]CC#N + [OH]; 411.1
C-H: C#CCCC(=O)[CH]C(O)CC#N + [H]; 396.6
C-H: C#CCCC(=O)CC(O)[CH]C#N + [H]; 396.3
C-H: C#CCCC(=O)C[C](O)CC#N + [H]; 394.6
C-H: C#CC[CH]C(=O)CC(O)CC#N + [H]; 388.8
C-H: C#C[CH]CC(=O)CC(O)CC#N + [H]; 375.0
C-C: C#CCC[C]=O + [CH2]C(O)CC#N; 367.0
C-C: C#CC[CH2] + N#CCC(O)C[C]=O; 364.7
C-C: C#CCCC([CH2])=O + N#CC[CH]O; 355.5
C-C: C#CCCC(=O)C[CH]O + [CH2]C#N; 337.1
C-C: C#C[CH2] + [CH2]C(=O)CC(O)CC#N; 308.5

## C=CN1CCC(SC)C1

C-H: [CH]=CN1CCC(SC)C1 + [H]; 473.8
C-H: C=[C]N1CCC(SC)C1 + [H]; 447.0
C-H: C=CN1C[CH]C(SC)C1 + [H]; 404.6
C-N: [CH]=C + CSC1CC[N]C1; 396.6
C-H: [CH2]SC1CCN(C=C)C1 + [H]; 393.1
C-H: C=CN1CC[C](SC)C1 + [H]; 382.0
C-H: C=CN1[CH]CC(SC)C1 + [H]; 373.2
C-H: C=CN1[CH]C(SC)CC1 + [H]; 362.3
C-S: C=CN1CCC([S])C1 + [CH3]; 309.8
C-S: C=CN1C[CH]CC1 + C[S]; 295.2

## CC(=O)NCN=CCC(C)(C)C

N-H: CC(=O)[N]CN=CCC(C)(C)C + [H]; 455.3
C-H: [CH2]C(C)(C)CC=NCNC(C)=O + [H]; 428.9
C-H: [CH2]C(=O)NCN=CCC(C)(C)C + [H]; 416.6
C-H: CC(=O)NCN=[C]CC(C)(C)C + [H]; 409.0
C-N: C[C]=O + CC(C)(C)CC=NC[NH]; 407.9
C-C: [CH]=NCNC(C)=O + [CH2]C(C)(C)C; 393.3
C-H: CC(=O)NCN=C[CH]C(C)(C)C + [H]; 382.6
C-C: [CH3] + CC(C)(C)CC=NCN[C]=O; 372.1
C-C: C[C](C)CC=NCNC(C)=O + [CH3]; 369.9
C-N: CC([NH])=O + [CH2]N=CCC(C)(C)C; 362.9
C-H: CC(=O)N[CH]N=CCC(C)(C)C + [H]; 338.1
C-C: [CH2]C=NCNC(C)=O + C[C](C)C; 323.0
C-N: [CH2]NC(C)=O + CC(C)(C)CC=[N]; 298.0